Enthalpies of isomers (computed, isolated molecules, 298.15 K, from a machine-learned potential, ±0.3 kcal/mol)

C8H15NO4S

| isomer | enthalpy above the lowest of these (kcal/mol) |
| --- | --- |
| CS(=O)(=O)[C@@H]1CC[C@H](O)C[C@@H]1C(N)=O | 2.3 |
| CS(=O)(=O)[C@@H]1CC[C@@H](O)C[C@@H]1C(N)=O | 1.5 |
| CS(=O)(=O)[C@@H]1CC[C@@H](O)C[C@H]1C(N)=O | 0.6 |
| CS(=O)(=O)[C@@H]1CC[C@H](O)C[C@H]1C(N)=O | 0.0 |

C5H8FNO

| isomer | enthalpy above the lowest of these (kcal/mol) |
| --- | --- |
| C=C[C@@H](CCF)N=O | 66.3 |
| C=C(F)CO/C=C\N | 35.3 |
| O=C1CCCCN1F | 35.1 |
| OC/N=C/C=C/CF | 28.0 |
| C=C[C@@H](CF)OC=N | 25.2 |
| NCC(=C=O)CCF | 23.9 |
| C/N=C(\CF)CC=O | 22.3 |
| NC[C@@H](C=O)/C=C\F | 22.1 |
| NCC(=O)/C=C/CF | 16.7 |
| C=C[C@@H](F)OC(C)=N | 13.9 |
| C[C@@H]1C(=O)N[C@H]1CF | 3.7 |
| CC(=O)N/C=C\CF | 0.0 |

C14H29BN2O3S2

| isomer | enthalpy above the lowest of these (kcal/mol) |
| --- | --- |
| N[C@@]1(SC[C@H]2C[C@H](CCOB(O)O)CCCS2)CCCNC1 | 4.4 |
| N[C@@]1(SC[C@H]2C[C@@H](CCOB(O)O)CCCS2)CCCNC1 | 1.5 |
| N[C@@]1(SC[C@@H]2C[C@@H](CCOB(O)O)CCCS2)CCCNC1 | 1.0 |
| N[C@@]1(SC[C@@H]2C[C@H](CCOB(O)O)CCCS2)CCCNC1 | 0.0 |

C13H13NO2

| isomer | enthalpy above the lowest of these (kcal/mol) |
| --- | --- |
| Nc1ccc(CO/C=C/c2ccco2)cc1 | 0.3 |
| Nc1ccc(CO/C=C\c2ccco2)cc1 | 0.0 |

C8H9F2NS

| isomer | enthalpy above the lowest of these (kcal/mol) |
| --- | --- |
| C=C[C@@H](S/C=C\CC#N)C(F)F | 0.3 |
| C=C[C@@H](S/C=C/CC#N)C(F)F | 0.0 |

C11H16N2OS

| isomer | enthalpy above the lowest of these (kcal/mol) |
| --- | --- |
| CO/C(Cc1ccc(N)cc1)=N\CSC | 4.7 |
| CO/C(Cc1ccc(N)cc1)=N/CSC | 0.0 |

C9H20BN3O4Si

| isomer | enthalpy above the lowest of these (kcal/mol) |
| --- | --- |
| C[Si](C)(C)[C@@H]1[C@H](NO)[C@@H](B(O)O)OCN[C@@H]1C#N | 4.8 |
| C[Si](C)(C)[C@@H]1[C@@H](NO)[C@@H](B(O)O)OCN[C@@H]1C#N | 1.5 |
| C[Si](C)(C)[C@@H]1[C@H](NO)[C@H](B(O)O)OCN[C@@H]1C#N | 0.0 |
| C[Si](C)(C)[C@@H]1[C@@H](NO)[C@@H](B(O)O)OCN[C@H]1C#N | 0.0 |

C9H15O3P

| isomer | enthalpy above the lowest of these (kcal/mol) |
| --- | --- |
| C=C[C@@H](OC(=O)CP(C)C)[C@H]1CO1 | 0.2 |
| C=C[C@@H](OC(=O)CP(C)C)[C@@H]1CO1 | 0.0 |